**Conformers, calculated (isolated molecules, atoms numbered as in the SMILES, hydrogens last, machine-learned potential, ±0.4 kJ/mol)**

COC(=O)C/N=C/CBr:

conformer	shape	energy above the lowest (kJ/mol)
1	C1-O2-C3-O4 2°; O2-C3-C5-N6 -151°; C3-C5-N6-C7 -88°; N6-C7-C8-Br9 121°	0.0
2	C1-O2-C3-O4 -1°; O2-C3-C5-N6 -45°; C3-C5-N6-C7 115°; N6-C7-C8-Br9 -120°	2.7
3	C1-O2-C3-O4 -2°; O2-C3-C5-N6 -49°; C3-C5-N6-C7 114°; N6-C7-C8-Br9 118°	2.9
4	C1-O2-C3-O4 1°; O2-C3-C5-N6 -144°; C3-C5-N6-C7 -96°; N6-C7-C8-Br9 -121°	3.4

COC(=O)C/N=C\CBr:

conformer	shape	energy above the lowest (kJ/mol)
1	C1-O2-C3-O4 1°; O2-C3-C5-N6 -148°; C3-C5-N6-C7 -74°; N6-C7-C8-Br9 -123°	0.0
2	C1-O2-C3-O4 1°; O2-C3-C5-N6 -154°; C3-C5-N6-C7 -77°; N6-C7-C8-Br9 135°	7.8
3	C1-O2-C3-O4 1°; O2-C3-C5-N6 44°; C3-C5-N6-C7 -92°; N6-C7-C8-Br9 -106°	7.9
4	C1-O2-C3-O4 -3°; O2-C3-C5-N6 -52°; C3-C5-N6-C7 -65°; N6-C7-C8-Br9 109°	9.8

COC(=O)C/N=C/CC(=O)O:

conformer	shape	energy above the lowest (kJ/mol)
1	C1-O2-C3-O4 1°; O2-C3-C5-N6 -152°; C3-C5-N6-C7 -82°; N6-C7-C8-C9 5°; C7-C8-C9-O10 174°; hydrogen bond O11-H···N6 1.74 Å	0.0
2	C1-O2-C3-O4 1°; O2-C3-C5-N6 36°; C3-C5-N6-C7 -115°; N6-C7-C8-C9 1°; C7-C8-C9-O10 178°; hydrogen bond O11-H···N6 1.74 Å	2.8
3	C1-O2-C3-O4 1°; O2-C3-C5-N6 -149°; C3-C5-N6-C7 -99°; N6-C7-C8-C9 130°; C7-C8-C9-O10 8°	3.1
4	C1-O2-C3-O4 -1°; O2-C3-C5-N6 149°; C3-C5-N6-C7 89°; N6-C7-C8-C9 -132°; C7-C8-C9-O10 -4°	3.1